# Computed electron affinities of radicals (gas phase, 298.15 K, from a machine-learned potential, ±0.4 kcal/mol)

radical: anion, electron affinity (kcal/mol)
- NC(O)[C](O)C=O: NC(O)[C-](O)C=O, 39.6
- [NH]C(O)C(O)C=O: [NH-]C(O)C(O)C=O, 50.7
- NC(O)C([O])C=O: NC(O)C([O-])C=O, 68.3
- NC([O])C(O)C=O: NC([O-])C(O)C=O, 69.2